Calculated proton affinities (gas phase, 298.15 K, ±3 kJ/mol)

Cc1ccccc1S(=O)(=O)Nc1ccncn1:

| ion formed | atom | proton affinity (kJ/mol) |
| --- | --- | --- |
| Cc1ccccc1S(=O)(=O)Nc1cc[nH+]cn1 | N | 928.4 |
| Cc1ccccc1S(=O)(=O)Nc1ccnc[nH+]1 | N | 916.6 |

Cc1cccn1P(CC(N)=O)CC(F)(F)F:

| ion formed | atom | proton affinity (kJ/mol) |
| --- | --- | --- |
| Cc1cccn1[PH+](CC(N)=O)CC(F)(F)F | P | 905.9 |
| Cc1cccn1P(CC(N)=[OH+])CC(F)(F)F | O | 879.7 |

Cc1cccnc1NS(=O)(=O)c1ncno1:

| ion formed | atom | proton affinity (kJ/mol) |
| --- | --- | --- |
| Cc1ccc[nH+]c1NS(=O)(=O)c1ncno1 | N | 932.3 |
| Cc1cccnc1NS(=O)(=O)c1nc[nH+]o1 | N | 820.0 |

Cc1ccn(C(=Nc2cncc3c2CC3)C(F)F)n1:

| ion formed | atom | proton affinity (kJ/mol) |
| --- | --- | --- |
| Cc1ccn(C(=Nc2c[nH+]cc3c2CC3)C(F)F)n1 | N | 984.7 |
| Cc1ccn(C(=[NH+]c2cncc3c2CC3)C(F)F)n1 | N | 931.3 |
| Cc1ccn(C(=Nc2cncc3c2CC3)C(F)F)[nH+]1 | N | 925.9 |